# Calculated reaction enthalpies from bond strengths (gas phase, 298.15 K, bond dissociation enthalpies in kJ/mol, machine-learned potential, ±2 kJ/mol)

COC(=O)C(O)C(=O)Cc1ccc(N)cc1 + C (methane) -> Cc1ccc(N)cc1 + COC(=O)C(O)C(C)=O
Broken: C-C in COC(=O)C(O)C(=O)Cc1ccc(N)cc1 415.9, C-H in C (methane) 438.0
Formed: C-C in Cc1ccc(N)cc1 433.1, C-H in COC(=O)C(O)C(C)=O 401.5
ΔH = 853.9 - 834.6 = 19.3 kJ/mol

CC(C)c1cnc(Cl)nc1 + ClCl (chlorine) -> CC(C)(Cl)c1cnc(Cl)nc1 + Cl (hydrogen chloride)
Broken: C-H in CC(C)c1cnc(Cl)nc1 363.4, Cl-Cl in ClCl (chlorine) 242.0
Formed: C-Cl in CC(C)(Cl)c1cnc(Cl)nc1 300.3, H-Cl in Cl (hydrogen chloride) 431.1
ΔH = 605.4 - 731.4 = -126.0 kJ/mol